Calculated enthalpies of isomers (isolated molecules, 298.15 K, machine-learned potential, ±1.1 kJ/mol)

**C7H12N2O2S**

isomer: ΔH relative to the lowest isomer listed (kJ/mol)
- O/N=C/O/N=C\[C@H]1CCCSC1: 10
- O/N=C\O/N=C/[C@H]1CCCSC1: 0
- O/N=C/O/N=C/[C@H]1CCCSC1: 9
- O/N=C\O/N=C\[C@H]1CCCSC1: 5

**C13H21N3S2**

- c1nncn1CCC[C@H]1C[C@@H]2CCSCC[C@H]2S1: 0
- c1nncn1CCC[C@H]1C[C@H]2CCSCC[C@H]2S1: 13
- c1nncn1CCC[C@H]1C[C@@H]2CCSCC[C@@H]2S1: 19
- c1nncn1CCC[C@H]1C[C@H]2CCSCC[C@@H]2S1: 11

**C14H26N2O**

- C[C@H]([C@H]1CO[C@@H]2NCCC[C@H]12)[C@H]1CCCCN1: 20
- C[C@H]([C@H]1CO[C@H]2NCCC[C@@H]12)[C@H]1CCCCN1: 0
- C[C@H]([C@@H]1CO[C@H]2NCCC[C@H]12)[C@@H]1CCCCN1: 38
- C[C@H]([C@H]1CO[C@H]2NCCC[C@H]12)[C@@H]1CCCCN1: 39

**C5H6ClNO3**

- O=C(/C=C\CCl)C[N+](=O)[O-]: 5
- O=C(/C=C/CCl)C[N+](=O)[O-]: 0

**C8H14N4O3**

- C[C@H](NO)O[C@H](CO)Cc1ccnnn1: 0
- C[C@H](NO)O[C@@H](CO)Cc1ccnnn1: 1

**C11H13NO4**

- COc1ccc(C/C(=N/O)OC(C)=O)cc1: 0
- COc1ccc(C/C(=N\O)OC(C)=O)cc1: 2